## Bond strengths, computed (isolated molecules, 298.15 K, some bonds left out, ±0.6 kcal/mol)

### CNc1cc(Cl)c(Cl)c(C#CN)c1OCCNN

bond: radicals formed | bond dissociation enthalpy (kcal/mol)
C-C: CNc1cc(Cl)c(Cl)[c]c1OCCNN + [C]#CN | 125.1
C-N: [C]#Cc1c(Cl)c(Cl)cc(NC)c1OCCNN + [NH2] (amino radical) | 117.8
C-H: CNc1[c]c(Cl)c(Cl)c(C#CN)c1OCCNN + [H] (hydrogen atom) | 111.1
C-N: C[NH] + NC#Cc1c(OCCNN)[c]cc(Cl)c1Cl | 102.3
C-O: CNc1[c]c(C#CN)c(Cl)c(Cl)c1 + NNCC[O] | 100.9
C-Cl: CNc1cc(Cl)[c]c(C#CN)c1OCCNN + [Cl] (chlorine atom) | 97.2
C-H: CNc1cc(Cl)c(Cl)c(C#CN)c1O[CH]CNN + [H] (hydrogen atom) | 93.7
C-Cl: CNc1c[c]c(Cl)c(C#CN)c1OCCNN + [Cl] (chlorine atom) | 93.7
C-H: CNc1cc(Cl)c(Cl)c(C#CN)c1OC[CH]NN + [H] (hydrogen atom) | 91.3
C-H: [CH2]Nc1cc(Cl)c(Cl)c(C#CN)c1OCCNN + [H] (hydrogen atom) | 89.5
N-H: C[N]c1cc(Cl)c(Cl)c(C#CN)c1OCCNN + [H] (hydrogen atom) | 88.8
C-C: [CH2]Oc1c(NC)cc(Cl)c(Cl)c1C#CN + [CH2]NN | 83.2
N-H: CNc1cc(Cl)c(Cl)c(C#CN)c1OCCN[NH] + [H] (hydrogen atom) | 80.7
N-H: CNc1cc(Cl)c(Cl)c(C#CN)c1OCC[N]N + [H] (hydrogen atom) | 79.0
C-N: [CH3] (methyl radical) + [NH]c1cc(Cl)c(Cl)c(C#CN)c1OCCNN | 73.4
C-N: [CH2]COc1c(NC)cc(Cl)c(Cl)c1C#CN + [NH]N | 69.1
N-N: CNc1cc(Cl)c(Cl)c(C#CN)c1OCC[NH] + [NH2] (amino radical) | 64.6
C-O: CNc1cc(Cl)c(Cl)c(C#CN)c1[O] + [CH2]CNN | 54.9

### CC(C)N1CCN(c2ccccc2)CC1

C-H: CC(C)N1CCN(c2cc[c]cc2)CC1 + [H] (hydrogen atom) | 107.4
C-H: CC(C)N1CCN(c2c[c]ccc2)CC1 + [H] (hydrogen atom) | 105.8
C-H: CC(C)N1CCN(c2[c]cccc2)CC1 + [H] (hydrogen atom) | 105.0
C-H: [CH2]C(C)N1CCN(c2ccccc2)CC1 + [H] (hydrogen atom) | 95.1
C-N: CC(C)N1CC[N]CC1 + [c]1ccccc1 (phenyl radical) | 89.7
C-H: C[C](C)N1CCN(c2ccccc2)CC1 + [H] (hydrogen atom) | 85.9
C-H: CC(C)N1[CH]CN(c2ccccc2)CC1 + [H] (hydrogen atom) | 85.9
C-H: CC(C)N1C[CH]N(c2ccccc2)CC1 + [H] (hydrogen atom) | 85.3
C-C: [CH3] (methyl radical) + C[CH]N1CCN(c2ccccc2)CC1 | 75.0
C-N: C[CH]C (isopropyl radical) + c1ccc(N2CC[N]CC2)cc1 | 73.0

### COC1CC(C(N)=O)C(=O)O1

N-H: COC1CC(C([NH])=O)C(=O)O1 + [H] (hydrogen atom) | 114.8
C-N: COC1CC([C]=O)C(=O)O1 + [NH2] (amino radical) | 104.5
C-H: COC1[CH]C(C(N)=O)C(=O)O1 + [H] (hydrogen atom) | 102.1
C-H: CO[C]1CC(C(N)=O)C(=O)O1 + [H] (hydrogen atom) | 98.9
C-H: [CH2]OC1CC(C(N)=O)C(=O)O1 + [H] (hydrogen atom) | 98.3
C-O: C[O] (methoxy radical) + NC(=O)C1C[CH]OC1=O | 92.8
C-H: COC1C[C](C(N)=O)C(=O)O1 + [H] (hydrogen atom) | 90.2
C-O: [CH3] (methyl radical) + NC(=O)C1CC([O])OC1=O | 86.2
C-C: COC1C[CH]C(=O)O1 + N[C]=O | 84.4

### O=CCC[N+](=O)[O-]

C-H: O=CC[CH][N+](=O)[O-] + [H] (hydrogen atom) | 97.6
C-H: O=C[CH]C[N+](=O)[O-] + [H] (hydrogen atom) | 93.7
C-H: O=[C]CC[N+](=O)[O-] + [H] (hydrogen atom) | 90.8
C-C: [CH]=O (formyl radical) + [CH2]C[N+](=O)[O-] | 84.3
C-C: [CH2]C=O + [CH2][N+](=O)[O-] | 83.3
C-N: [CH2]CC=O + O=[N+][O-] | 61.0

### C1CC2COC2O1

C-H: C1C[C]2COC2O1 + [H] (hydrogen atom) | 106.2
C-H: C1CC2CO[C]2O1 + [H] (hydrogen atom) | 102.9
C-H: [CH]1COC2OCC12 + [H] (hydrogen atom) | 99.8
C-H: [CH]1CC2COC2O1 + [H] (hydrogen atom) | 96.7
C-H: [CH]1OC2OCCC12 + [H] (hydrogen atom) | 96.4

### O=C(O)CC1=CC1Oc1ccccc1

C-H: O=C(O)CC1=CC1Oc1cc[c]cc1 + [H] (hydrogen atom) | 113.6
C-H: O=C(O)CC1=CC1Oc1[c]cccc1 + [H] (hydrogen atom) | 113.0
C-H: O=C(O)CC1=CC1Oc1c[c]ccc1 + [H] (hydrogen atom) | 112.2
O-H: [O]C(=O)CC1=CC1Oc1ccccc1 + [H] (hydrogen atom) | 110.6
C-O: O=[C]CC1=CC1Oc1ccccc1 + [OH] (hydroxyl radical) | 109.7
C-H: O=C(O)CC1=[C]C1Oc1ccccc1 + [H] (hydrogen atom) | 107.7
C-H: O=C(O)CC1=C[C]1Oc1ccccc1 + [H] (hydrogen atom) | 101.8
C-C: [CH2]C(=O)O + [C]1=CC1Oc1ccccc1 | 96.8
C-O: [O]C1C=C1CC(=O)O + [c]1ccccc1 (phenyl radical) | 92.6
C-H: O=C(O)[CH]C1=CC1Oc1ccccc1 + [H] (hydrogen atom) | 85.4
C-C: O=[C]O + [CH2]C1=CC1Oc1ccccc1 | 79.7
C-O: O=C(O)CC1=C[CH]1 + [O]c1ccccc1 (phenoxy radical) | 72.8